Conformers of C[C@H](CC1CC1)[C@H]1C[C@H](O[C@H]2CCN(C(N)=O)C2)CN[C@@H]1P(C)C, calculated (gas phase, atoms numbered as in the SMILES, hydrogens last, machine-learned potential, ±0.4 kJ/mol)

{"conformer": "1", "shape": "C1-C2-C3-C4 -66°; C2-C3-C4-C5 91°; C1-C2-C7-C8 170°; C8-C9-O10-C11 68°; C9-O10-C11-C12 152°", "relative_energy_kj_per_mol": 0.00}
{"conformer": "2", "shape": "C1-C2-C3-C4 74°; C2-C3-C4-C5 152°; C1-C2-C7-C8 -62°; C8-C9-O10-C11 168°; C9-O10-C11-C12 180°; C2 on C7 axial; O10 on C9 equatorial; P22 on C21 axial", "relative_energy_kj_per_mol": 0.61}
{"conformer": "3", "shape": "C1-C2-C3-C4 -66°; C2-C3-C4-C5 90°; C1-C2-C7-C8 170°; C8-C9-O10-C11 68°; C9-O10-C11-C12 154°", "relative_energy_kj_per_mol": 1.12}
{"conformer": "4", "shape": "C1-C2-C3-C4 57°; C2-C3-C4-C5 -165°; C1-C2-C7-C8 170°; C8-C9-O10-C11 143°; C9-O10-C11-C12 73°", "relative_energy_kj_per_mol": 2.38}
{"conformer": "5", "shape": "C1-C2-C3-C4 61°; C2-C3-C4-C5 76°; C1-C2-C7-C8 56°; C8-C9-O10-C11 75°; C9-O10-C11-C12 161°", "relative_energy_kj_per_mol": 6.87}